Relaxed molecules: calculated positions (Å); atoms in the order of the SMILES, hydrogens last

## Br[C@@H]1C=CCC[C@H]1c1ccncc1

atom x y z
Br1 -1.977 -0.610 2.182
C2 -0.159 -0.129 1.604
C3 0.408 0.845 2.584
C4 1.072 1.942 2.209
C5 1.349 2.289 0.779
C6 1.129 1.091 -0.136
C7 -0.211 0.414 0.179
C8 -0.556 -0.655 -0.821
C9 0.288 -1.741 -1.050
C10 -0.076 -2.698 -1.988
N11 -1.204 -2.649 -2.703
C12 -2.007 -1.608 -2.479
C13 -1.730 -0.599 -1.563
H14 0.367 -1.082 1.640
H15 0.258 0.626 3.632
H16 1.441 2.614 2.974
H17 2.374 2.652 0.683
H18 0.703 3.117 0.473
H19 1.940 0.372 0.000
H20 1.142 1.394 -1.183
H21 -0.990 1.179 0.149
H22 1.219 -1.852 -0.511
H23 0.568 -3.547 -2.176
H24 -2.919 -1.578 -3.060
H25 -2.430 0.213 -1.422

Double bond: C3=C4
Aromatic bonds: C8:C9, C8:C13, C9:C10, C10:N11, N11:C12, C12:C13

## CC(=O)Cc1ccc([N+](=O)[O-])cc1

atom x y z
C1 1.576 2.712 0.271
C2 2.189 1.365 0.540
O3 3.240 1.017 0.052
C4 1.399 0.427 1.441
C5 0.312 -0.244 0.638
C6 0.658 -1.113 -0.401
C7 -0.320 -1.724 -1.169
C8 -1.650 -1.450 -0.887
N9 -2.695 -2.090 -1.696
O10 -2.336 -2.849 -2.585
O11 -3.858 -1.825 -1.431
C12 -2.029 -0.593 0.133
C13 -1.035 0.009 0.892
H14 1.612 3.308 1.185
H15 2.119 3.220 -0.517
H16 0.526 2.600 -0.002
H17 0.956 0.984 2.266
H18 2.091 -0.314 1.837
H19 1.703 -1.303 -0.607
H20 -0.073 -2.400 -1.972
H21 -3.076 -0.411 0.317
H22 -1.311 0.678 1.697

Double bonds: C2=O3, N9=O10
Aromatic bonds: C5:C6, C5:C13, C6:C7, C7:C8, C8:C12, C12:C13

## C=C[C@@H](N/C=C\COC)N(C)C

atom x y z
C1 0.451 2.698 0.235
C2 0.888 1.445 0.122
C3 0.424 0.316 0.998
N4 -0.447 -0.578 0.255
C5 -1.747 -0.175 0.018
C6 -2.513 -0.570 -1.010
C7 -2.040 -1.498 -2.092
O8 -0.712 -1.238 -2.540
C9 -0.600 0.011 -3.191
N10 1.550 -0.456 1.500
C11 1.106 -1.503 2.408
C12 2.512 0.396 2.181
H13 0.755 3.467 -0.461
H14 -0.225 2.985 1.030
H15 1.563 1.163 -0.679
H16 -0.176 0.733 1.827
H17 0.001 -0.987 -0.556
H18 -2.155 0.491 0.769
H19 -3.535 -0.222 -1.046
H20 -2.723 -1.454 -2.945
H21 -2.011 -2.531 -1.740
H22 0.422 0.088 -3.553
H23 -1.288 0.067 -4.040
H24 -0.811 0.839 -2.509
H25 0.634 -1.087 3.311
H26 0.392 -2.150 1.910
H27 1.969 -2.093 2.713
H28 2.909 1.147 1.502
H29 2.070 0.913 3.046
H30 3.336 -0.219 2.536

Double bonds: C1=C2, C5=C6

C3 [C@@H]: H16, N4, N10 clockwise seen from C2
C5=C6 Z: N4 and C7 on the same side

## O=C(O)[C@@H](Cl)CC[C@@H]1CO1

atom x y z
O1 0.259 1.832 1.352
C2 0.738 0.749 1.562
O3 2.021 0.549 1.884
C4 -0.040 -0.553 1.536
Cl5 -0.452 -0.895 3.250
C6 -1.308 -0.478 0.707
C7 -1.056 -0.618 -0.795
C8 -0.160 0.439 -1.371
C9 0.746 0.137 -2.474
O10 1.243 0.243 -1.136
H11 2.442 1.417 1.889
H12 0.617 -1.358 1.218
H13 -1.964 -1.286 1.027
H14 -1.808 0.465 0.929
H15 -2.017 -0.581 -1.312
H16 -0.611 -1.593 -1.005
H17 -0.475 1.467 -1.234
H18 0.760 -0.865 -2.886
H19 1.065 0.928 -3.138

Double bond: O1=C2

C4 [C@@H]: H12, Cl5, C6 clockwise seen from C2